Tautomers (calculated, gas phase, 298.15 K, ±1.4 kJ/mol):

tautomer A,tautomer B,ΔH (A to B) (kJ/mol),ΔG (A to B) (kJ/mol),B at equilibrium (%)
Cc1ncnc(Cl)n1,C=C1N=CNC(Cl)=N1,82.3,82.9,<1
Cc1ncnc(Cl)n1,C=C1N=CN=C(Cl)N1,81.9,83.7,<1
Cc1ncnc(Cl)n1,C=C1N=C(Cl)N=CN1,80.4,83.0,<1
O=CCC=CO,O=CCCC=O,-32.4,-34.1,>99
O=CCC=CO,OC=CC=CO,18.6,20.3,<1
O=C(CO)CCCl,OCC(O)=CCCl,46.2,45.4,<1
O=C(CO)CCCl,OC=C(O)CCCl,36.5,38.0,<1
O=C(CO)CCCl,O=CC(O)CCCl,12.0,12.5,<1